## Vibrations, computed (gas phase, harmonic)

### O=[N+]([O-])c1ccc2ccoc2c1, C8H5NO3

Harmonic vibrations (cm^-1): 51, 112, 210, 244, 294, 355, 402, 428, 542, 581, 584, 597, 691, 746, 755, 784, 798, 837, 847, 887, 906, 910, 952, 980, 1062, 1078, 1142, 1160, 1202, 1264, 1295, 1355, 1382, 1400, 1471, 1508, 1570, 1590, 1651, 1661, 3206, 3239, 3246, 3265, 3288
Zero-point energy: 75.1 kcal/mol
Entropy at 298.15 K (vibrations below 60 cm^-1 counted as 60): 385.4 J/(mol K)
Rotational constants (GHz): 2.678, 0.618, 0.502

### O=S(=O)(c1ccns1)[C@@H]1Cc2ccccc2[C@@H](F)S1, C12H10FNO2S3

Harmonic vibrations (cm^-1): 38, 53, 61, 77, 104, 130, 147, 164, 186, 233, 262, 291, 302, 328, 352, 366, 410, 429, 457, 459, 508, 528, 561, 564, 597, 625, 663, 684, 735, 742, 757, 765, 777, 780, 827, 844, 849, 886, 898, 929, 964, 988, 994, 1004, 1026, 1037, 1060, 1091, 1132, 1156, 1177, 1183, 1217, 1224, 1231, 1253, 1255, 1285, 1306, 1319, 1333, 1360, 1375, 1380, 1426, 1476, 1496, 1530, 1531, 1633, 1657, 3054, 3070, 3096, 3116, 3177, 3182, 3194, 3208, 3212, 3248
Zero-point energy: 128.7 kcal/mol
Entropy at 298.15 K (vibrations below 60 cm^-1 counted as 60): 537.1 J/(mol K)
Rotational constants (GHz): 0.388, 0.361, 0.288

### C=CCCC(=O)/C=C/C(=O)O, C8H10O3

Harmonic vibrations (cm^-1): 26, 45, 71, 74, 107, 131, 157, 181, 250, 303, 333, 432, 513, 523, 610, 618, 647, 720, 722, 794, 894, 901, 939, 946, 970, 997, 1013, 1024, 1055, 1106, 1129, 1165, 1227, 1260, 1294, 1313, 1323, 1332, 1390, 1408, 1456, 1462, 1492, 1693, 1696, 1759, 1802, 3019, 3050, 3056, 3101, 3138, 3146, 3183, 3212, 3236, 3771
Zero-point energy: 104.7 kcal/mol
Entropy at 298.15 K (vibrations below 60 cm^-1 counted as 60): 461.0 J/(mol K)
Rotational constants (GHz): 3.819, 0.339, 0.317

### Nc1ccc(/C=C/C=N/F)cc1, C9H9FN2

Harmonic vibrations (cm^-1): 39, 75, 75, 133, 213, 231, 283, 308, 312, 381, 404, 425, 463, 518, 525, 585, 627, 654, 731, 807, 824, 833, 867, 870, 927, 950, 959, 972, 1006, 1030, 1088, 1148, 1176, 1200, 1241, 1274, 1318, 1325, 1333, 1361, 1369, 1473, 1558, 1620, 1632, 1655, 1671, 1685, 3140, 3152, 3170, 3174, 3187, 3192, 3199, 3575, 3681
Zero-point energy: 102.4 kcal/mol
Entropy at 298.15 K (vibrations below 60 cm^-1 counted as 60): 436.0 J/(mol K)
Rotational constants (GHz): 4.574, 0.292, 0.275